## Vibrations, calculated (isolated molecules, harmonic)

### C#CC/C=C/CO[C@@H](C=C)C(C)(C)C, C13H20O

Harmonic vibrations (cm^-1): 14, 26, 45, 58, 82, 102, 153, 176, 203, 217, 246, 251, 264, 270, 307, 324, 325, 337, 356, 398, 413, 440, 457, 489, 570, 646, 652, 662, 679, 771, 806, 877, 896, 945, 953, 954, 961, 963, 981, 992, 1000, 1010, 1027, 1046, 1060, 1080, 1098, 1143, 1166, 1238, 1240, 1264, 1274, 1299, 1311, 1319, 1336, 1353, 1363, 1370, 1398, 1400, 1405, 1428, 1463, 1473, 1484, 1492, 1496, 1501, 1510, 1510, 1528, 1688, 1724, 2180, 2994, 3022, 3025, 3028, 3032, 3035, 3063, 3092, 3095, 3100, 3103, 3115, 3125, 3129, 3135, 3141, 3161, 3163, 3229, 3464
Zero-point energy: 779 kJ/mol
Entropy at 298.15 K (vibrations below 60 cm^-1 counted as 60): 543.5 J/(mol K)
Rotational constants (GHz): 0.980, 0.371, 0.328

### C=C[C@@H]1S[C@@H](OC)N[C@@H]2[C@@H](SC)CCS[C@@]12O, C11H19NO2S3

Harmonic vibrations (cm^-1): 41, 57, 60, 71, 87, 100, 112, 154, 176, 196, 201, 215, 226, 242, 258, 271, 300, 304, 313, 344, 376, 404, 428, 455, 460, 467, 475, 507, 595, 647, 684, 709, 725, 743, 781, 787, 815, 864, 899, 916, 941, 948, 969, 977, 984, 986, 1017, 1020, 1043, 1046, 1092, 1120, 1138, 1145, 1169, 1178, 1182, 1186, 1224, 1225, 1236, 1248, 1290, 1306, 1310, 1326, 1328, 1333, 1359, 1364, 1376, 1385, 1394, 1460, 1471, 1474, 1476, 1481, 1492, 1496, 1499, 1521, 1687, 3008, 3019, 3023, 3035, 3044, 3047, 3058, 3068, 3080, 3088, 3116, 3133, 3144, 3146, 3150, 3180, 3239, 3480, 3699
Zero-point energy: 778 kJ/mol
Entropy at 298.15 K (vibrations below 60 cm^-1 counted as 60): 583.7 J/(mol K)
Rotational constants (GHz): 0.471, 0.312, 0.215